Computed conformers (isolated molecules, atoms numbered as in the SMILES, hydrogens last, machine-learned potential, ±0.4 kJ/mol)

C1CC[C@@H](C[C@@H]2CNC[C@@H]3CNCC[C@H]32)OC1

conformer	shape	energy above the lowest (kJ/mol)
1	C3-C4-C5-C6 -58°; C4-C5-C6-C7 -60°	0.0
2	C3-C4-C5-C6 -173°; C4-C5-C6-C7 -137°	0.2
3	C3-C4-C5-C6 -78°; C4-C5-C6-C7 -82°	3.2
4	C3-C4-C5-C6 -177°; C4-C5-C6-C7 59°	3.7
5	C3-C4-C5-C6 -62°; C4-C5-C6-C7 -56°	4.3

C1CC[C@@H](C[C@@H]2CNC[C@H]3CNCC[C@@H]32)OC1

conformer	shape	energy above the lowest (kJ/mol)
1	C3-C4-C5-C6 -156°; C4-C5-C6-C7 -44°; hydrogen bond N8-H···O16 2.29 Å	0.0
2	C3-C4-C5-C6 -174°; C4-C5-C6-C7 -127°	3.8
3	C3-C4-C5-C6 -58°; C4-C5-C6-C7 -53°	4.3
4	C3-C4-C5-C6 -159°; C4-C5-C6-C7 72°	6.2
5	C3-C4-C5-C6 60°; C4-C5-C6-C7 -103°	8.6

CCc1cccc2ccc([N+](=O)[O-])cc12

conformer	shape	energy above the lowest (kJ/mol)
1	C1-C2-C3-C4 100°; C9-C10-N11-O12 1°	0.0
2	C1-C2-C3-C4 0°; C9-C10-N11-O12 0°	1.8

Cc1ccc(CC(=O)NCCCl)cc1

conformer	shape	energy above the lowest (kJ/mol)
1	C4-C5-C6-C7 -82°; C5-C6-C7-O8 173°; C6-C7-N9-C10 175°; C7-N9-C10-C11 -76°; N9-C10-C11-Cl12 -63°	0.0
2	C4-C5-C6-C7 -96°; C5-C6-C7-O8 -170°; C6-C7-N9-C10 -175°; C7-N9-C10-C11 78°; N9-C10-C11-Cl12 62°	0.2
3	C4-C5-C6-C7 83°; C5-C6-C7-O8 -164°; C6-C7-N9-C10 -176°; C7-N9-C10-C11 79°; N9-C10-C11-Cl12 63°	0.3
4	C4-C5-C6-C7 79°; C5-C6-C7-O8 -157°; C6-C7-N9-C10 -175°; C7-N9-C10-C11 77°; N9-C10-C11-Cl12 63°	0.5

CC(=O)c1nc(CO)cs1

conformer	shape	energy above the lowest (kJ/mol)
1	C1-C2-C4-N5 -1°; N5-C6-C7-O8 48°; C6-C7-O8-H16 -47°	0.0
2	C1-C2-C4-N5 0°; N5-C6-C7-O8 -180°; C6-C7-O8-H16 180°	1.4
3	C1-C2-C4-N5 -177°; N5-C6-C7-O8 -49°; C6-C7-O8-H16 48°	19.1
4	C1-C2-C4-N5 -179°; N5-C6-C7-O8 180°; C6-C7-O8-H16 -180°	21.3
5	C1-C2-C4-N5 -177°; N5-C6-C7-O8 -167°; C6-C7-O8-H16 73°	22.3

Cc1ccnn1[C@@H](CO)Nc1cc[nH]c1

conformer	shape	energy above the lowest (kJ/mol)
1	N5-N6-C7-C8 -48°; N6-C7-C8-O9 72°; C7-C8-O9-H24 -56°; N6-C7-N10-C11 53°; C7-N10-C11-C12 95°; hydrogen bond O9-H···N5 2.00 Å	0.0
2	N5-N6-C7-C8 -46°; N6-C7-C8-O9 72°; C7-C8-O9-H24 -58°; N6-C7-N10-C11 52°; C7-N10-C11-C12 -77°; hydrogen bond O9-H···N5 2.00 Å	0.5
3	N5-N6-C7-C8 -20°; N6-C7-C8-O9 69°; C7-C8-O9-H24 -66°; N6-C7-N10-C11 157°; C7-N10-C11-C12 147°; hydrogen bond O9-H···N5 2.01 Å	12.3
4	N5-N6-C7-C8 -13°; N6-C7-C8-O9 -60°; C7-C8-O9-H24 70°; N6-C7-N10-C11 160°; C7-N10-C11-C12 172°; hydrogen bond O9-H···N5 2.16 Å	16.5